Enthalpies of isomers, computed (isolated molecules, 298.15 K)

**C11H21BClNO2S2 (±0.012 eV)**

isomer: ΔH relative to the lowest isomer listed (eV)
CC(C)OB(O)S[C@@H]1CCC[C@@H]2CSCN[C@]21Cl: 0.000
CC(C)OB(O)S[C@@H]1CCC[C@H]2CSCN[C@]21Cl: 0.086
CC(C)OB(O)S[C@@H]1CCC[C@H]2CSCN[C@@]21Cl: 0.138
CC(C)OB(O)S[C@@H]1CCC[C@@H]2CSCN[C@@]21Cl: 0.279

**C8H16N4 (±0.02 eV)**

CNc1cc(N)nn1C(C)(C)C: 0.000
CN(C)CC(C)(C)n1cncn1: 0.124
CC(C)CC(C)(C)c1nnn[nH]1: 0.388
CC[C@@H]1CN[C@@H](NN)C[C@@H]1C#N: 0.563
C1CN[C@@H]2CN[C@@H]3NNC[C@@]32C1: 0.810

**C12H13FS (±0.03 eV)**

C=C[C@@H](S/C=C/F)c1ccc(C)cc1: 0.000
C=C[C@@H](S/C=C\CF)c1ccccc1: 0.071

**C6H7NO (±0.016 eV)**

Cc1ccc(O)nc1: 0.000
Cc1cnccc1O: 0.273
Cc1ncccc1O: 0.303
Cc1ccncc1O: 0.347
Cc1cncc(O)c1: 0.393
COc1ccncc1: 0.865
C=Cc1cc(C)on1: 2.046
c1cc(C2CC2)on1: 2.594

**C11H9N9O2S (±0.04 eV)**

O=S(=O)(Nc1cccc(/N=N/c2nn[nH]n2)c1)c1ccnnc1: 0.000
O/N=C/c1cncc([C@@H](/C=N/c2nc3nncnc3s2)NO)n1: 0.678

**C7H11BO5 (±0.02 eV)**

COC(=O)[C@@H]1CC[C@@H](B(O)O)C1=O: 0.000
CC(=O)C/C(O)=C/C(=O)CB(O)O: 0.201
C=CCCC(=O)OC(=O)CB(O)O: 0.366
CC(=O)CCC(=O)C(=O)CB(O)O: 0.525
O=C(CB(O)O)OC(=O)CC1CC1: 0.635
C=C[C@@H](O/C=C\B(O)O)C(=O)OC: 1.758